**Reaction enthalpies from bond strengths, calculated (isolated molecules, 298.15 K, bond dissociation enthalpies in kcal/mol, ±0.5 kcal/mol)**

C=C(C)CC(=O)S + F (hydrogen fluoride) → O=C(S)CF + C=CC (propene); broken C-C in C=C(C)CC(=O)S 93.5, F-H in F (hydrogen fluoride) 136.3; formed C-F in O=C(S)CF 104.5, C-H in C=CC (propene) 107.6; ΔH 229.8 - 212.1 = 17.7 kcal/mol

CC#CCC(=O)S + C (methane) → CCC(=O)S + C#CC (propyne); broken C-C in CC#CCC(=O)S 118.5, C-H in C (methane) 104.7; formed C-C in CCC(=O)S 85.6, C-H in C#CC (propyne) 133.4; ΔH 223.2 - 219.0 = 4.2 kcal/mol

CC(=O)CCC(=O)S + Br (hydrogen bromide) → CC(=O)CBr + CC(=O)S; broken C-C in CC(=O)CCC(=O)S 80.9, Br-H in Br (hydrogen bromide) 87.2; formed C-Br in CC(=O)CBr 62.5, C-H in CC(=O)S 97.3; ΔH 168.1 - 159.8 = 8.3 kcal/mol

CC(C)CC(=O)S + ClCl (chlorine) → Cl (hydrogen chloride) + CC(C)(Cl)CC(=O)S; broken H-C in CC(C)CC(=O)S 96.6, Cl-Cl in ClCl (chlorine) 57.8; formed H-Cl in Cl (hydrogen chloride) 103.0, C-Cl in CC(C)(Cl)CC(=O)S 83.0; ΔH 154.4 - 186.0 = -31.6 kcal/mol

COCC(=O)S + O (water) → O=C(S)CO + CO (methanol); broken C-O in COCC(=O)S 79.4, O-H in O (water) 118.6; formed C-O in O=C(S)CO 89.4, O-H in CO (methanol) 104.7; ΔH 198.0 - 194.1 = 3.9 kcal/mol